Conformers, computed (isolated molecules, atoms numbered as in the SMILES, hydrogens last, machine-learned potential, ±0.4 kJ/mol):

CS(=O)(=O)[C@@H]1CN[C@H]2CCNC[C@@H]2C1

conformer: shape | ΔE (kJ/mol)
1: C1-S2-C5-C6 -67°; S2 on C5 equatorial; C9 on C8 equatorial; C12 on C13 equatorial; N7 on C8 equatorial; C14 on C13 equatorial | 0.00
2: C1-S2-C5-C6 -173°; S2 on C5 equatorial; C9 on C8 equatorial; C12 on C13 equatorial; N7 on C8 equatorial; C14 on C13 equatorial | 0.01
3: C1-S2-C5-C6 66°; S2 on C5 equatorial; C9 on C8 equatorial; C12 on C13 equatorial; N7 on C8 equatorial; C14 on C13 equatorial | 1.82
4: C1-S2-C5-C6 -176°; S2 on C5 equatorial; C9 on C8 equatorial; C12 on C13 equatorial; N7 on C8 equatorial; C14 on C13 equatorial | 5.21
5: C1-S2-C5-C6 -66° | 27.53

CS(=O)(=O)[C@@H]1CN[C@H]2CCNC[C@H]2C1

1: C1-S2-C5-C6 -62°; S2 on C5 equatorial; C9 on C8 equatorial; C12 on C13 axial; N7 on C8 axial; C14 on C13 equatorial | 0.00
2: C1-S2-C5-C6 66°; S2 on C5 axial; C9 on C8 axial; C12 on C13 equatorial; N7 on C8 equatorial; C14 on C13 axial | 2.10
3: C1-S2-C5-C6 -175°; S2 on C5 equatorial; C9 on C8 equatorial; C12 on C13 axial; N7 on C8 axial; C14 on C13 equatorial | 3.12
4: C1-S2-C5-C6 -154°; S2 on C5 axial; C9 on C8 axial; C12 on C13 equatorial; N7 on C8 equatorial; C14 on C13 axial | 9.13
5: C1-S2-C5-C6 -63°; hydrogen bond N7-H···N11 2.21 Å | 19.07